Calculated bonds broken and formed (isolated molecules, 298.15 K, bond dissociation enthalpies in kcal/mol, ±0.4 kcal/mol)

CCCNCCC + [H][H] → CCCNC + CC: ΔH -8.4 kcal/mol
  broken: C-C in CCCNCCC 80.9, H-H in [H][H] 104.1
  formed: C-H in CCCNC 92.4, C-H in CC 101.0

CCCNCN(C)C + OO → O + CN(C)CNCCCO: ΔH -64.0 kcal/mol
  broken: H-C in CCCNCN(C)C 101.3, O-O in OO 50.1
  formed: H-O in O 118.6, C-O in CN(C)CNCCCO 96.8

CCCNCO + N → NCCCNCO + [H][H]: ΔH 17.8 kcal/mol
  broken: C-H in CCCNCO 101.1, N-H in N 107.2
  formed: C-N in NCCCNCO 86.4, H-H in [H][H] 104.1